## Bonds broken and formed (computed, isolated molecules, 298.15 K, bond dissociation enthalpies in kcal/mol, ±0.5 kcal/mol)

OC(O)CC1CC1 + O → OO + OCCC1CC1
Broken: O-C in OC(O)CC1CC1 99.8, O-H in O 118.6
Formed: O-O in OO 50.1, C-H in OCCC1CC1 94.6
ΔH = 218.4 - 144.7 = 73.7 kcal/mol

OC(O)CC1CCC1 + [H][H] → C1CCC1 + CC(O)O
Broken: C-C in OC(O)CC1CCC1 91.6, H-H in [H][H] 104.1
Formed: C-H in C1CCC1 99.8, C-H in CC(O)O 103.3
ΔH = 195.7 - 203.1 = -7.4 kcal/mol